A distorted molecule: computed positions (Å), relaxed positions (Å), forces (meV/Å, ±9) and work on the way back, half of force times distance (meV); atoms in the order of the SMILES, hydrogens last

C=CO[C@@H](/C=C\Oc1ccccc1)CF

atom  x (Å)   y (Å)   z (Å)   x0 (Å)  y0 (Å)  z0 (Å)  Fx (meV/Å)  Fy (meV/Å)  Fz (meV/Å)  work (meV)
C1    -1.388  -0.327  -2.073  -1.381  -0.326  -2.092  -497        -1340       -1478       12
C2    -0.930  -1.385  -2.751  -0.919  -1.374  -2.774  -213        149         -488        5
O3    0.288   -1.976  -2.709  0.297   -1.971  -2.681  377         18          533         9
C4    1.205   -1.467  -1.734  1.202   -1.445  -1.712  -457        709         563         15
C5    0.823   -1.907  -0.326  0.833   -1.903  -0.336  348         -632        -1589       8
C6    0.586   -1.090  0.674   0.608   -1.088  0.690   -485        301         2316        13
O7    0.727   0.269   0.573   0.775   0.267   0.577   1433        -450        -1198       32
C8    -0.005  1.084   1.343   -0.037  1.057   1.358   -2361       -1473       636         62
C9    -1.306  0.666   1.711   -1.326  0.677   1.712   131         1068        189         5
C10   -2.113  1.526   2.462   -2.099  1.546   2.478   -281        359         374         5
C11   -1.634  2.782   2.863   -1.596  2.779   2.873   1608        -709        -719        28
C12   -0.309  3.130   2.484   -0.307  3.149   2.497   -1333       661         859         11
C13   0.490   2.289   1.736   0.477   2.291   1.740   -34         716         245         1
C14   2.587   -1.907  -2.126  2.577   -1.919  -2.117  0           -309        785         5
F15   2.693   -3.281  -1.951  2.691   -3.288  -1.950  190         45          13          0
H16   -0.847  0.188   -1.369  -0.821  0.192   -1.331  1154        1014        1526        46
H17   -2.357  0.039   -2.323  -2.374  0.026   -2.323  -482        63          -82         4
H18   -1.511  -1.869  -3.530  -1.513  -1.874  -3.526  -81         88          223         0
H19   1.209   -0.364  -1.783  1.205   -0.353  -1.762  -68         -275        17          -1
H20   0.758   -2.979  -0.184  0.757   -2.968  -0.173  -2          181         175         2
H21   0.332   -1.433  1.717   0.329   -1.438  1.675   216         273         -1278       26
H22   -1.697  -0.272  1.361   -1.728  -0.268  1.375   6           -203        -75         -1
H23   -3.133  1.251   2.765   -3.103  1.256   2.754   577         -92         -303        10
H24   -2.197  3.443   3.491   -2.203  3.449   3.463   -279        153         42          1
H25   0.075   4.096   2.812   0.091   4.108   2.797   -4          -299        -157        -1
H26   1.471   2.589   1.467   1.482   2.555   1.443   690         104         -231        5
H27   3.331   -1.414  -1.454  3.330   -1.440  -1.493  -471        -332        -725        19
H28   2.731   -1.711  -3.178  2.755   -1.695  -3.167  318         217         -170        5

Sum of the work: 326 meV. Energy above the relaxed shape: 326 meV